Enthalpies of isomers, calculated (gas phase, 298.15 K):

C9H17NS (±0.9 kJ/mol)

isomer	ΔH relative to the lowest isomer listed (kJ/mol)
C=C[C@@H](N/C=C\SC)C(C)C	0
C=C[C@@H](N/C=C/SC)C(C)C	12

C11H10ClN (±1 kJ/mol)

isomer	ΔH relative to the lowest isomer listed (kJ/mol)
C#CC[N@@]1C[C@H]1c1ccc(Cl)cc1	16
C#CC[N@@]1C[C@@H]1c1ccc(Cl)cc1	0

C10H14BO4P (±3 kJ/mol)

isomer	ΔH relative to the lowest isomer listed (kJ/mol)
C[P@@](COC(=O)c1ccccc1)CB(O)O	0
COC(=O)c1ccc(B(O)O)cc1P(C)C	11